## Computed effects of one substituent (gas phase, 298.15 K, ±2 kJ/mol)

### Bond dissociation enthalpy

substituent	molecule	product	bond dissociation enthalpy (kJ/mol)
chloro	C=CN1CCOC(Cl)C1	C=CN1[CH]C(Cl)OCC1 + [H]	372
nitro	C=CN1CCOC([N+](=O)[O-])C1	C=CN1[CH]C([N+](=O)[O-])OCC1 + [H]	375
fluoro	C=CN1CCOC(F)C1	C=CN1[CH]C(F)OCC1 + [H]	377
mercapto	C=CN1CCOC(S)C1	C=CN1[CH]C(S)OCC1 + [H]	379
methoxy	C=CN1CCOC(OC)C1	C=CN1[CH]C(OC)OCC1 + [H]	381
acetoxy	C=CN1CCOC(OC(C)=O)C1	C=CN1[CH]C(OC(C)=O)OCC1 + [H]	381
acetamido	C=CN1CCOC(NC(C)=O)C1	C=CN1[CH]C(NC(C)=O)OCC1 + [H]	383
hydroxy	C=CN1CCOC(O)C1	C=CN1[CH]C(O)OCC1 + [H]	383
cyano	C=CN1CCOC(C#N)C1	C=CN1[CH]C(C#N)OCC1 + [H]	383
amino	C=CN1CCOC(N)C1	C=CN1[CH]C(N)OCC1 + [H]	384
isopropyl	C=CN1CCOC(C(C)C)C1	C=CN1[CH]C(C(C)C)OCC1 + [H]	385
tert-butyl	C=CN1CCOC(C(C)(C)C)C1	C=CN1[CH]C(C(C)(C)C)OCC1 + [H]	385
formyl	C=CN1CCOC(C=O)C1	C=CN1[CH]C(C=O)OCC1 + [H]	385
H	C=CN1CCOCC1	C=CN1[CH]COCC1 + [H]	386
methyl	C=CN1CCOC(C)C1	C=CN1[CH]C(C)OCC1 + [H]	386
vinyl	C=CC1CN(C=C)CCO1	C=CC1[CH]N(C=C)CCO1 + [H]	387
benzyl	C=CN1CCOC(Cc2ccccc2)C1	C=CN1[CH]C(Cc2ccccc2)OCC1 + [H]	388
phenyl	C=CN1CCOC(c2ccccc2)C1	C=CN1[CH]C(c2ccccc2)OCC1 + [H]	388
methoxycarbonyl	C=CN1CCOC(C(=O)OC)C1	C=CN1[CH]C(C(=O)OC)OCC1 + [H]	388
ethynyl	C#CC1CN(C=C)CCO1	C#CC1[CH]N(C=C)CCO1 + [H]	390

substituent	molecule	product	bond dissociation enthalpy (kJ/mol)
tert-butyl	CC(C)(C)c1ccccc1S	CC(C)(C)c1ccc[c]c1S + [H]	467
ethyl	CCc1ccccc1S	CCc1ccc[c]c1S + [H]	470
cyclopropyl	Sc1ccccc1C1CC1	Sc1[c]cccc1C1CC1 + [H]	471
vinyl	C=Cc1ccccc1S	C=Cc1ccc[c]c1S + [H]	471
mercapto	Sc1ccccc1S	Sc1[c]cccc1S + [H]	471
H	Sc1ccccc1 (thiophenol)	Sc1[c]cccc1 + [H]	472
dimethylamino	CN(C)c1ccccc1S	CN(C)c1ccc[c]c1S + [H]	472
methylthio	CSc1ccccc1S	CSc1ccc[c]c1S + [H]	472
isopropyl	CC(C)c1ccccc1S	CC(C)c1ccc[c]c1S + [H]	473
phenyl	Sc1ccccc1-c1ccccc1	Sc1[c]cccc1-c1ccccc1 + [H]	473
methoxy	COc1ccccc1S	COc1ccc[c]c1S + [H]	473
benzyl	Sc1ccccc1Cc1ccccc1	Sc1[c]cccc1Cc1ccccc1 + [H]	474
acetamido	CC(=O)Nc1ccccc1S	CC(=O)Nc1ccc[c]c1S + [H]	474
hydroxy	Oc1ccccc1S	Oc1ccc[c]c1S + [H]	474
chloro	Sc1ccccc1Cl	Sc1[c]cccc1Cl + [H]	474
acetyl	CC(=O)c1ccccc1S	CC(=O)c1ccc[c]c1S + [H]	474
hydroxymethyl	OCc1ccccc1S	OCc1ccc[c]c1S + [H]	474
formyl	O=Cc1ccccc1S	O=Cc1ccc[c]c1S + [H]	475
nitro	O=[N+]([O-])c1ccccc1S	O=[N+]([O-])c1ccc[c]c1S + [H]	476
cyano	N#Cc1ccccc1S	N#Cc1ccc[c]c1S + [H]	477

### Deprotonation enthalpy

substituent	molecule	product	deprotonation enthalpy (kJ/mol)
methylsulfonyl	CS(=O)(=O)C(=O)CC(=O)Cl	CS(=O)(=O)C(=O)[CH-]C(=O)Cl	1310
trifluoromethyl	O=C(Cl)CC(=O)C(F)(F)F	O=C(Cl)[CH-]C(=O)C(F)(F)F	1320
hydroxy	O=C(O)CC(=O)Cl	O=C(O)[CH-]C(=O)Cl	1339
H	O=CCC(=O)Cl	O=C[CH-]C(=O)Cl	1347
2-thienyl	O=C(Cl)CC(=O)c1cccs1	O=C(Cl)[CH-]C(=O)c1cccs1	1360
cyclopropyl	O=C(Cl)CC(=O)C1CC1	O=C(Cl)[CH-]C(=O)C1CC1	1362
amino	NC(=O)CC(=O)Cl	NC(=O)[CH-]C(=O)Cl	1370
methoxy	COC(=O)CC(=O)Cl	COC(=O)[CH-]C(=O)Cl	1380